Conformers of CC(=O)NCOc1cccc(O)c1, calculated (gas phase, atoms numbered as in the SMILES, hydrogens last, from a machine-learned potential, ±0.1 kcal/mol):

| conformer | shape | energy above the lowest (kcal/mol) |
| --- | --- | --- |
| 1 | C1-C2-N4-C5 -179°; C2-N4-C5-O6 -119°; N4-C5-O6-C7 74°; C5-O6-C7-C8 -176°; C10-C11-O12-H23 179° | 0.00 |
| 2 | C1-C2-N4-C5 169°; C2-N4-C5-O6 -88°; N4-C5-O6-C7 -69°; C5-O6-C7-C8 -11°; C10-C11-O12-H23 -179° | 2.12 |
| 3 | C1-C2-N4-C5 -169°; C2-N4-C5-O6 90°; N4-C5-O6-C7 179°; C5-O6-C7-C8 3°; C10-C11-O12-H23 179° | 2.53 |
| 4 | C1-C2-N4-C5 -16°; C2-N4-C5-O6 -74°; N4-C5-O6-C7 -179°; C5-O6-C7-C8 180°; C10-C11-O12-H23 0° | 3.19 |
| 5 | C1-C2-N4-C5 16°; C2-N4-C5-O6 73°; N4-C5-O6-C7 -180°; C5-O6-C7-C8 0°; C10-C11-O12-H23 180° | 3.29 |